**Calculated vibrations (isolated molecules, harmonic)**

COC(=O)[C@@H]1C[C@@H](C(F)(F)F)C(=O)O1, C7H7F3O4:

Vibrational wavenumbers, cm⁻¹: 34, 56, 60, 79, 130, 145, 156, 193, 238, 290, 326, 339, 361, 395, 480, 518, 568, 595, 657, 685, 731, 776, 808, 828, 891, 935, 980, 1005, 1044, 1073, 1114, 1148, 1186, 1192, 1202, 1217, 1230, 1252, 1295, 1298, 1315, 1357, 1409, 1421, 1483, 1498, 1504, 1507, 1808, 1877, 3072, 3085, 3102, 3143, 3150, 3157, 3192
Zero-point energy: 4.004 eV
Entropy at 298.15 K (vibrations below 60 cm^-1 counted as 60): 478.5 J/(mol K)
Rotational constants (GHz): 1.388, 0.400, 0.363

COC(=O)[C@@H]1C[C@H](C(F)(F)F)C(=O)O1, C7H7F3O4:

Vibrational wavenumbers, cm⁻¹: 39, 53, 60, 68, 140, 151, 164, 198, 226, 306, 329, 336, 366, 449, 504, 538, 562, 586, 606, 690, 721, 746, 820, 829, 873, 925, 970, 1019, 1052, 1079, 1121, 1154, 1182, 1186, 1218, 1221, 1234, 1258, 1287, 1314, 1337, 1369, 1385, 1398, 1482, 1498, 1506, 1509, 1796, 1864, 3071, 3098, 3107, 3128, 3156, 3160, 3192
Zero-point energy: 4.007 eV
Entropy at 298.15 K (vibrations below 60 cm^-1 counted as 60): 476.0 J/(mol K)
Rotational constants (GHz): 0.997, 0.583, 0.510

COC(=O)[C@@H]1C[C@@H](C(N)=O)OC1=O, C7H9NO5:

Vibrational wavenumbers, cm⁻¹: 36, 44, 57, 76, 102, 152, 174, 219, 260, 313, 352, 362, 383, 440, 510, 534, 535, 617, 674, 699, 726, 766, 799, 852, 873, 951, 996, 1024, 1042, 1075, 1099, 1117, 1158, 1186, 1207, 1211, 1237, 1291, 1291, 1337, 1362, 1396, 1413, 1481, 1498, 1506, 1507, 1616, 1774, 1801, 1860, 3071, 3083, 3095, 3118, 3156, 3163, 3189, 3601, 3740
Zero-point energy: 4.600 eV
Entropy at 298.15 K (vibrations below 60 cm^-1 counted as 60): 471.2 J/(mol K)
Rotational constants (GHz): 1.666, 0.467, 0.428

COC(=O)[C@@H]1C[C@@H](CN)C(=O)O1, C7H11NO4:

Vibrational wavenumbers, cm⁻¹: 38, 68, 73, 110, 135, 154, 204, 231, 249, 297, 318, 342, 377, 497, 517, 601, 672, 723, 769, 798, 807, 869, 882, 933, 980, 992, 997, 1046, 1083, 1110, 1132, 1180, 1185, 1186, 1215, 1222, 1245, 1274, 1322, 1332, 1362, 1391, 1412, 1425, 1481, 1497, 1502, 1506, 1508, 1664, 1810, 1849, 3024, 3065, 3069, 3079, 3087, 3134, 3140, 3153, 3187, 3509, 3598
Zero-point energy: 5.122 eV
Entropy at 298.15 K (vibrations below 60 cm^-1 counted as 60): 455.2 J/(mol K)
Rotational constants (GHz): 2.144, 0.538, 0.494

COC(=O)[C@@H]1C[C@H](CN)C(=O)O1, C7H11NO4:

Vibrational wavenumbers, cm⁻¹: 30, 49, 86, 115, 127, 150, 216, 223, 253, 278, 299, 331, 402, 492, 518, 606, 644, 727, 755, 772, 804, 868, 879, 933, 951, 994, 1009, 1076, 1103, 1112, 1135, 1174, 1186, 1204, 1220, 1228, 1270, 1319, 1336, 1354, 1367, 1379, 1390, 1425, 1482, 1498, 1501, 1506, 1507, 1664, 1796, 1846, 3021, 3042, 3069, 3075, 3086, 3088, 3147, 3153, 3187, 3510, 3599
Zero-point energy: 5.118 eV
Entropy at 298.15 K (vibrations below 60 cm^-1 counted as 60): 456.2 J/(mol K)
Rotational constants (GHz): 1.663, 0.559, 0.552